Isomers, computed (isolated molecules, 298.15 K)

C6H7NO (±0.4 kcal/mol)

| isomer | enthalpy above the lowest of these (kcal/mol) |
| --- | --- |
| c1coc(C2CC2)n1 | 36.2 |
| Cc1cccnc1O | 0.0 |

C8H5F3N4O2S (±0.3 kcal/mol)

| isomer | enthalpy above the lowest of these (kcal/mol) |
| --- | --- |
| Oc1ccc(/C=N\c2[nH]nnc2OC(F)(F)F)s1 | 5.2 |
| Oc1ccc(/C=N/c2[nH]nnc2OC(F)(F)F)s1 | 0.0 |

C2H7NOS (±0.2 kcal/mol)

| isomer | enthalpy above the lowest of these (kcal/mol) |
| --- | --- |
| OCNCS | 12.1 |
| N[C@H](S)CO | 6.7 |
| C[C@](N)(O)S | 0.0 |

C4H4F4 (±0.18 kcal/mol)

| isomer | enthalpy above the lowest of these (kcal/mol) |
| --- | --- |
| F/C=C/CC(F)(F)F | 0.6 |
| F/C=C\CC(F)(F)F | 0.0 |

C7H7NO3 (±0.5 kcal/mol)

| isomer | enthalpy above the lowest of these (kcal/mol) |
| --- | --- |
| C#CCC(=O)/C=C\C[N+](=O)[O-] | 110.2 |
| N#CCC(=O)C(=O)C[C@H]1CO1 | 37.8 |
| C#CCC(=O)C(=O)CC(N)=O | 28.6 |
| N#CCCC(=O)C(=O)CC=O | 12.9 |
| N#CC/C=C/C(=O)CC(=O)O | 0.3 |
| N#CCC(=O)/C=C/CC(=O)O | 0.0 |

C13H16FN3O (±0.3 kcal/mol)

| isomer | enthalpy above the lowest of these (kcal/mol) |
| --- | --- |
| CO[C@H]1C[C@](F)(C#N)C[C@@H]1[C@@H](C)c1ccncn1 | 0.9 |
| CO[C@H]1C[C@](F)(C#N)C[C@H]1[C@@H](C)c1ccncn1 | 0.8 |
| CO[C@H]1C[C@](F)(C#N)C[C@H]1[C@H](C)c1ccncn1 | 0.3 |
| CO[C@H]1C[C@@](F)(C#N)C[C@H]1[C@@H](C)c1ccncn1 | 0.0 |

C8H13F (±0.4 kcal/mol)

| isomer | enthalpy above the lowest of these (kcal/mol) |
| --- | --- |
| FC[C@H]1CC[C@@H]1C1CC1 | 44.6 |
| CC[C@H]1C[C@H]1/C=C/CF | 40.5 |
| CC/C=C/[C@H]1C[C@@H]1CF | 40.2 |
| C=CC[C@H]1CC[C@@H]1CF | 38.5 |
| CC(C)[C@H]1C[C@@H]1/C=C\F | 37.7 |
| C=C(C)[C@H]1CC[C@@H]1CF | 35.9 |
| F[C@H]1CCC[C@H]1C1CC1 | 24.5 |
| F[C@H]1CC[C@@H](C2CC2)C1 | 24.4 |
| C=C[C@H]1CCCC[C@H]1F | 13.0 |
| C=C[C@H]1CCC[C@H](F)C1 | 12.4 |
| C=C[C@@H]1CC[C@H](F)CC1 | 12.3 |
| F[C@H]1C[C@@H]2CCC[C@H]1C2 | 0.0 |

C6H8F3NO (±0.2 kcal/mol)

| isomer | enthalpy above the lowest of these (kcal/mol) |
| --- | --- |
| CC[C@H]1C(=O)N[C@H]1C(F)(F)F | 1.8 |
| CC[C@H]1C(=O)N[C@@H]1C(F)(F)F | 0.0 |